Calculated conformers (gas phase, atoms numbered as in the SMILES, hydrogens last, from a machine-learned potential, ±0.1 kcal/mol)

**COC(=O)C1CCN(C=O)CC1**

conformer: shape | ΔE (kcal/mol)
- 1: C1-O2-C3-O4 0°; O2-C3-C5-C6 54°; C7-N8-C9-O10 3° | 0.00
- 2: C1-O2-C3-O4 0°; O2-C3-C5-C6 -168°; C7-N8-C9-O10 2° | 0.12
- 3: C1-O2-C3-O4 0°; O2-C3-C5-C6 60°; C7-N8-C9-O10 2° | 0.66

**O=S(=O)(N[C@@H]1CCCNC1)C1CCCCC1**

- 1: O1-S2-N4-C5 -10°; S2-N4-C5-C6 -157°; O1-S2-C11-C12 180°; N4 on C5 equatorial; S2 on C11 equatorial | 0.00
- 2: O1-S2-N4-C5 -46°; S2-N4-C5-C6 -148°; O1-S2-C11-C12 -62°; N4 on C5 equatorial; S2 on C11 equatorial | 0.85
- 3: O1-S2-N4-C5 141°; S2-N4-C5-C6 -164°; O1-S2-C11-C12 50°; N4 on C5 equatorial; S2 on C11 equatorial | 0.90
- 4: O1-S2-N4-C5 121°; S2-N4-C5-C6 -153°; O1-S2-C11-C12 -61°; N4 on C5 equatorial; S2 on C11 equatorial | 1.50
- 5: O1-S2-N4-C5 125°; S2-N4-C5-C6 67°; O1-S2-C11-C12 179°; N4 on C5 equatorial; S2 on C11 equatorial | 2.69